Tautomeric equilibria (computed, gas phase, 298.15 K, ±0.2 to 0.7 kcal/mol)

| tautomer A | tautomer B | ΔH (A to B) (kcal/mol) | ΔG (A to B) (kcal/mol) |
| --- | --- | --- | --- |
| C=C(O)Oc1ccc2c(Cl)c[nH]c2c1 | CC(=O)Oc1ccc2c(Cl)c[nH]c2c1 | -24.2 | -24.6 |
| [O-][N+](O)=C1C=Nc2cc(S)ccc21 | O=[N+]([O-])c1c[nH]c2cc(S)ccc12 | -15.8 | -15.8 |
| O=[N+]([O-])C1=CN=C2CC(S)=CC=C12 | O=[N+]([O-])c1c[nH]c2cc(S)ccc12 | -32.2 | -31.8 |
| O=[N+]([O-])C1=CN=C2CC(=S)C=CC12 | O=[N+]([O-])c1c[nH]c2cc(S)ccc12 | -41.6 | -42.1 |
| O=[N+]([O-])c1c[nH]c2c1=CCC(=S)C=2 | O=[N+]([O-])c1c[nH]c2cc(S)ccc12 | -28.9 | -29.2 |
| C=C(O)CNS(=O)(=O)CC(C)C | CC(=O)CNS(=O)(=O)CC(C)C | -10.3 | -11.3 |
| CC(O)=CNS(=O)(=O)CC(C)C | CC(=O)CNS(=O)(=O)CC(C)C | -9.6 | -9.5 |
| O=[N+]([O-])c1cccc(C=CC=C(O)O)c1 | O=C(O)CC=Cc1cccc([N+](=O)[O-])c1 | -18.7 | -18.6 |
| CC(=O)CCl | CC(O)=CCl | 6.0 | 6.8 |
| C=C(O)CCl | CC(O)=CCl | -4.4 | -4.4 |
| CSc1cccc(C(O)=NCS(C)(=O)=O)c1 | CSc1cccc(C(=O)NCS(C)(=O)=O)c1 | -10.6 | -11.3 |